Calculated deprotonation enthalpies (gas phase, 298.15 K, from a machine-learned potential, ±0.5 kcal/mol)

CC(=O)OCCc1cccc(CN)c1

| ion formed | atom | deprotonation enthalpy (kcal/mol) |
| --- | --- | --- |
| [CH2-]C(=O)OCCc1cccc(CN)c1 | C | 367.2 |
| CC(=O)OCCc1cccc(C[NH-])c1 | N | 382.7 |

CSc1cnc(C(C)=O)cn1

| ion formed | atom | deprotonation enthalpy (kcal/mol) |
| --- | --- | --- |
| [CH2-]C(=O)c1cnc(SC)cn1 | C | 357.8 |

NC(=O)C1CCN=N1

| ion formed | atom | deprotonation enthalpy (kcal/mol) |
| --- | --- | --- |
| NC(=O)[C-]1CCN=N1 | C | 348.8 |
| [NH-]C(=O)C1CCN=N1 | N | 354.1 |